Computed deprotonation enthalpies (isolated molecules, 298.15 K, machine-learned potential, ±2 kJ/mol):

CCC(C)(C)CC#N:

ion formed: atom; deprotonation enthalpy (kJ/mol)
CCC(C)(C)[CH-]C#N: C; 1561

CCC(C)(C)CC(=O)O:

CCC(C)(C)CC(=O)[O-]: O; 1438
CCC(C)(C)[CH-]C(=O)O: C; 1535

CCC(C)(C)CC(C)=O:

CCC(C)(C)[CH-]C(C)=O: C; 1518
[CH2-]C(=O)CC(C)(C)CC: C; 1528

CCC(C)(C)CCO:

CCC(C)(C)CC[O-]: O; 1563

CCC(C)(C)CO:

CCC(C)(C)C[O-]: O; 1561

CCC(C)(C)NC(C)=O:

CCC(C)(C)[N-]C(C)=O: N; 1503
[CH2-]C(=O)NC(C)(C)CC: C; 1573

CCC(C)(C)S:

CCC(C)(C)[S-]: S; 1473

CCC(C)(C)S(C)(=O)=O:

[CH2-]S(=O)(=O)C(C)(C)CC: C; 1530